Bond lengths and angles (computed, isolated molecules, atoms numbered as in the SMILES, hydrogens last)

**c1ccc(Sc2ccc3nncnc3c2)cc1**

bond	length (Å)
C1:C2	1.391
C2:C3	1.390
C3:C4	1.394
C4-S5	1.769
S5-C6	1.758
C6:C7	1.429
C7:C8	1.363
C8:C9	1.418
C9:N10	1.354
N10:N11	1.304
N11:C12	1.360
C12:N13	1.313
N13:C14	1.354
C14:C15	1.414
C4:C16	1.394
C16:C17	1.390
C17:C1	1.391
C15:C6	1.373
C14:C9	1.411
C1-H18	1.081
C2-H19	1.081
C3-H20	1.081
C7-H21	1.082
C8-H22	1.080
C12-H23	1.081
C15-H24	1.080
C16-H25	1.081
C17-H26	1.081

angle	value (degrees)
C2-C1-C17	120.1
C1-C2-C3	120.1
C2-C3-C4	119.7
C3-C4-S5	120.0
C3-C4-C16	120.3
S5-C4-C16	119.7
C4-S5-C6	102.3
S5-C6-C7	114.6
S5-C6-C15	124.7
C7-C6-C15	120.7
C6-C7-C8	120.8
C7-C8-C9	119.4
C8-C9-N10	118.8
C8-C9-C14	119.8

**c1ccc(Sc2cccc3cn[nH]c23)cc1**

bond	length (Å)
C1:C2	1.392
C2:C3	1.389
C3:C4	1.395
C4-S5	1.773
S5-C6	1.760
C6:C7	1.383
C7:C8	1.412
C8:C9	1.379
C9:C10	1.405
C10:C11	1.424
C11:N12	1.319
N12:N13	1.353
N13:C14	1.355
C4:C15	1.395
C15:C16	1.391
C16:C1	1.390
C14:C6	1.406
C14:C10	1.406
C1-H17	1.080
C2-H18	1.081
C3-H19	1.081
C7-H20	1.081
C8-H21	1.080
C9-H22	1.081
C11-H23	1.077
N13-H24	1.004
C15-H25	1.082
C16-H26	1.081

angle	value (degrees)
C2-C1-C16	119.7
C1-C2-C3	120.5
C2-C3-C4	119.7
C3-C4-S5	122.3
C3-C4-C15	119.9
S5-C4-C15	117.7
C4-S5-C6	101.6
S5-C6-C7	121.5
S5-C6-C14	121.8
C7-C6-C14	116.7
C6-C7-C8	121.6
C7-C8-C9	121.4
C8-C9-C10	118.2
C9-C10-C11	136.2

**c1ccc(Sc2ccnnc2)cc1**

bond	length (Å)
C1:C2	1.391
C2:C3	1.390
C3:C4	1.394
C4-S5	1.770
S5-C6	1.756
C6:C7	1.380
C7:C8	1.394
C8:N9	1.329
N9:N10	1.336
N10:C11	1.325
C4:C12	1.394
C12:C13	1.390
C13:C1	1.391
C11:C6	1.404
C1-H14	1.081
C2-H15	1.081
C3-H16	1.081
C7-H17	1.080
C8-H18	1.081
C11-H19	1.083
C12-H20	1.081
C13-H21	1.081

angle	value (degrees)
C2-C1-C13	120.1
C1-C2-C3	120.1
C2-C3-C4	119.7
C3-C4-S5	119.9
C3-C4-C12	120.3
S5-C4-C12	119.9
C4-S5-C6	101.5
S5-C6-C7	126.2
S5-C6-C11	117.6
C7-C6-C11	116.2
C6-C7-C8	116.8
C7-C8-N9	124.6
C8-N9-N10	118.5
N9-N10-C11	119.8

**c1ccc(Sc2ncncc2COc2nncs2)cc1**

bond	length (Å)
C1:C2	1.391
C2:C3	1.390
C3:C4	1.393
C4-S5	1.769
S5-C6	1.764
C6:N7	1.329
N7:C8	1.334
C8:N9	1.329
N9:C10	1.336
C10:C11	1.386
C11-C12	1.494
C12-O13	1.446
O13-C14	1.329
C14:N15	1.296
N15:N16	1.376
N16:C17	1.294
C17:S18	1.728
C4:C19	1.392
C19:C20	1.390
C20:C1	1.391
C11:C6	1.403
S18:C14	1.730
C1-H21	1.081
C2-H22	1.081
C3-H23	1.081
C8-H24	1.082
C10-H25	1.083
C12-H26	1.087
C12-H27	1.088
C17-H28	1.078
C19-H29	1.081
C20-H30	1.081

angle	value (degrees)
C2-C1-C20	120.1
C1-C2-C3	120.1
C2-C3-C4	119.7
C3-C4-S5	119.8
C3-C4-C19	120.5
S5-C4-C19	119.7
C4-S5-C6	101.2
S5-C6-N7	119.3
S5-C6-C11	118.8
N7-C6-C11	121.9
C6-N7-C8	116.3
N7-C8-N9	127.5
C8-N9-C10	115.1
N9-C10-C11	123.3

**c1ccc(Sc2nnc(NCc3ccc4snnc4c3)s2)cc1**

bond	length (Å)
C1:C2	1.390
C2:C3	1.392
C3:C4	1.392
C4-S5	1.780
S5-C6	1.749
C6:N7	1.297
N7:N8	1.369
N8:C9	1.306
C9-N10	1.373
N10-C11	1.462
C11-C12	1.512
C12:C13	1.413
C13:C14	1.378
C14:C15	1.402
C15:S16	1.706
S16:N17	1.719
N17:N18	1.268
N18:C19	1.381
C19:C20	1.401
C9:S21	1.727
C4:C22	1.395
C22:C23	1.389
C23:C1	1.393
S21:C6	1.741
C20:C12	1.379
C19:C15	1.401
C1-H24	1.081
C2-H25	1.081
C3-H26	1.081
N10-H27	1.009
C11-H28	1.089
C11-H29	1.091
C13-H30	1.083
C14-H31	1.080
C20-H32	1.082
C22-H33	1.082
C23-H34	1.081

angle	value (degrees)
C2-C1-C23	119.9
C1-C2-C3	120.2
C2-C3-C4	119.6
C3-C4-S5	119.4
C3-C4-C22	120.4
S5-C4-C22	120.2
C4-S5-C6	97.3
S5-C6-N7	124.7
S5-C6-S21	121.2
N7-C6-S21	114.0
C6-N7-N8	113.0
N7-N8-C9	112.3
N8-C9-N10	122.8
N8-C9-S21	114.5

**c1ccc2[nH]c(Oc3cccc4ccccc34)cc2c1**

bond	length (Å)
C1:C2	1.402
C2:C3	1.388
C3:C4	1.389
C4:N5	1.382
N5:C6	1.369
C6-O7	1.353
O7-C8	1.389
C8:C9	1.366
C9:C10	1.412
C10:C11	1.370
C11:C12	1.417
C12:C13	1.417
C13:C14	1.370
C14:C15	1.413
C15:C16	1.371
C16:C17	1.416
C6:C18	1.364
C18:C19	1.439
C19:C20	1.398
C20:C1	1.386
C19:C4	1.412
C17:C8	1.417
C17:C12	1.419
C1-H21	1.081
C2-H22	1.081
C3-H23	1.081
N5-H24	1.002
C9-H25	1.080
C10-H26	1.080
C11-H27	1.082
C13-H28	1.082
C14-H29	1.081
C15-H30	1.081
C16-H31	1.080
C18-H32	1.075
C20-H33	1.081

angle	value (degrees)
C2-C1-C20	121.2
C1-C2-C3	121.0
C2-C3-C4	117.3
C3-C4-N5	130.1
C3-C4-C19	122.7
N5-C4-C19	107.2
C4-N5-C6	108.4
N5-C6-O7	115.8
N5-C6-C18	111.3
O7-C6-C18	132.8
C6-O7-C8	114.9
O7-C8-C9	119.0
O7-C8-C17	118.7
C9-C8-C17	122.2